**Conformers, computed (gas phase, atoms numbered as in the SMILES, hydrogens last, from a machine-learned potential, ±0.004 eV)**

O=C([C@H]1CCC[C@H]2CCC[C@H]21)N1CSC[C@H](OC(F)(F)F)C1:

{"conformer": "1", "shape": "O1-C2-C3-C4 -23°; O1-C2-N12-C13 169°; C15-C16-O17-C18 135°; C16-O17-C18-F19 175°; C2 on C3 equatorial; C8 on C7 equatorial; C10 on C11 axial", "energy_above_the_lowest_ev": 0.000}
{"conformer": "2", "shape": "O1-C2-C3-C4 -23°; O1-C2-N12-C13 164°; C15-C16-O17-C18 132°; C16-O17-C18-F19 57°; C2 on C3 equatorial; C8 on C7 equatorial; C10 on C11 axial", "energy_above_the_lowest_ev": 0.121}
{"conformer": "3", "shape": "O1-C2-C3-C4 -21°; O1-C2-N12-C13 3°; C15-C16-O17-C18 98°; C16-O17-C18-F19 -57°; C2 on C3 equatorial; C8 on C7 equatorial; C10 on C11 axial", "energy_above_the_lowest_ev": 0.124}
{"conformer": "4", "shape": "O1-C2-C3-C4 -109°; O1-C2-N12-C13 -157°; C15-C16-O17-C18 104°; C16-O17-C18-F19 -177°", "energy_above_the_lowest_ev": 0.194}

COC(=O)CC(=N)OCc1ccc([N+](=O)[O-])cc1:

{"conformer": "1", "shape": "C1-O2-C3-O4 0°; O2-C3-C5-C6 179°; C3-C5-C6-N7 1°; C5-C6-O8-C9 179°; C6-O8-C9-C10 179°; hydrogen bond N7-H···O4 2.05 Å", "energy_above_the_lowest_ev": 0.000}
{"conformer": "2", "shape": "C1-O2-C3-O4 -2°; O2-C3-C5-C6 -49°; C3-C5-C6-N7 119°; C5-C6-O8-C9 169°; C6-O8-C9-C10 -77°", "energy_above_the_lowest_ev": 0.004}
{"conformer": "3", "shape": "C1-O2-C3-O4 1°; O2-C3-C5-C6 -178°; C3-C5-C6-N7 -108°; C5-C6-O8-C9 179°; C6-O8-C9-C10 77°", "energy_above_the_lowest_ev": 0.005}
{"conformer": "4", "shape": "C1-O2-C3-O4 0°; O2-C3-C5-C6 -175°; C3-C5-C6-N7 -112°; C5-C6-O8-C9 -171°; C6-O8-C9-C10 157°", "energy_above_the_lowest_ev": 0.020}
{"conformer": "5", "shape": "C1-O2-C3-O4 1°; O2-C3-C5-C6 -169°; C3-C5-C6-N7 -113°; C5-C6-O8-C9 -171°; C6-O8-C9-C10 159°", "energy_above_the_lowest_ev": 0.021}

CCO[C@H]1C[C@H](F)[C@H](Br)[C@@H](NO)[C@]2(C#N)[C@H](CC[C@@H]2C(N)(F)F)N1:

{"conformer": "1", "shape": "C1-C2-O3-C4 -81°; C2-O3-C4-C5 163°; C8-C10-N11-O12 -94°; C10-N11-O12-H37 -112°; C18-C19-C20-N21 178°", "energy_above_the_lowest_ev": 0.000}
{"conformer": "2", "shape": "C1-C2-O3-C4 -179°; C2-O3-C4-C5 167°; C8-C10-N11-O12 -84°; C10-N11-O12-H37 -115°; C18-C19-C20-N21 68°", "energy_above_the_lowest_ev": 0.008}
{"conformer": "3", "shape": "C1-C2-O3-C4 -83°; C2-O3-C4-C5 164°; C8-C10-N11-O12 -177°; C10-N11-O12-H37 54°; C18-C19-C20-N21 -171°", "energy_above_the_lowest_ev": 0.013}
{"conformer": "4", "shape": "C1-C2-O3-C4 179°; C2-O3-C4-C5 79°; C8-C10-N11-O12 -62°; C10-N11-O12-H37 -105°; C18-C19-C20-N21 -59°", "energy_above_the_lowest_ev": 0.063}
{"conformer": "5", "shape": "C1-C2-O3-C4 -114°; C2-O3-C4-C5 74°; C8-C10-N11-O12 -131°; C10-N11-O12-H37 -102°; C18-C19-C20-N21 -178°", "energy_above_the_lowest_ev": 0.081}

CCO[C@H]1C[C@H](F)[C@H](Br)[C@@H](NO)[C@]2(C#N)[C@@H](CC[C@H]2C(N)(F)F)N1:

{"conformer": "1", "shape": "C1-C2-O3-C4 -74°; C2-O3-C4-C5 170°; C8-C10-N11-O12 -77°; C10-N11-O12-H37 103°; C18-C19-C20-N21 -171°", "energy_above_the_lowest_ev": 0.000}
{"conformer": "2", "shape": "C1-C2-O3-C4 -71°; C2-O3-C4-C5 173°; C8-C10-N11-O12 62°; C10-N11-O12-H37 102°; C18-C19-C20-N21 171°; hydrogen bond O12-H···N21 1.89 Å", "energy_above_the_lowest_ev": 0.055}
{"conformer": "3", "shape": "C1-C2-O3-C4 -179°; C2-O3-C4-C5 155°; C8-C10-N11-O12 -46°; C10-N11-O12-H37 -119°; C18-C19-C20-N21 -179°; hydrogen bond N11-H···N24 2.10 Å", "energy_above_the_lowest_ev": 0.058}
{"conformer": "4", "shape": "C1-C2-O3-C4 175°; C2-O3-C4-C5 79°; C8-C10-N11-O12 74°; C10-N11-O12-H37 113°; C18-C19-C20-N21 -166°; hydrogen bond N21-H···O12 1.99 Å", "energy_above_the_lowest_ev": 0.061}
{"conformer": "5", "shape": "C1-C2-O3-C4 -84°; C2-O3-C4-C5 156°; C8-C10-N11-O12 50°; C10-N11-O12-H37 120°; C18-C19-C20-N21 178°; hydrogen bond O12-H···N21 1.93 Å", "energy_above_the_lowest_ev": 0.066}

CCO[C@H]1C[C@H](F)[C@@H](Br)[C@H](NO)[C@]2(C#N)[C@H](CC[C@@H]2C(N)(F)F)N1:

{"conformer": "1", "shape": "C1-C2-O3-C4 83°; C2-O3-C4-C5 91°; C8-C10-N11-O12 81°; C10-N11-O12-H37 88°; C18-C19-C20-N21 170°; hydrogen bond O12-H···N21 2.21 Å", "energy_above_the_lowest_ev": 0.000}
{"conformer": "2", "shape": "C1-C2-O3-C4 -83°; C2-O3-C4-C5 162°; C8-C10-N11-O12 81°; C10-N11-O12-H37 -106°; C18-C19-C20-N21 67°", "energy_above_the_lowest_ev": 0.081}
{"conformer": "3", "shape": "C1-C2-O3-C4 170°; C2-O3-C4-C5 161°; C8-C10-N11-O12 82°; C10-N11-O12-H37 -64°; C18-C19-C20-N21 159°; hydrogen bond N21-H···O12 2.24 Å", "energy_above_the_lowest_ev": 0.094}
{"conformer": "4", "shape": "C1-C2-O3-C4 177°; C2-O3-C4-C5 -67°; C8-C10-N11-O12 71°; C10-N11-O12-H37 133°; C18-C19-C20-N21 155°", "energy_above_the_lowest_ev": 0.120}
{"conformer": "5", "shape": "C1-C2-O3-C4 -82°; C2-O3-C4-C5 165°; C8-C10-N11-O12 -57°; C10-N11-O12-H37 -123°; C18-C19-C20-N21 76°", "energy_above_the_lowest_ev": 0.144}

CCO[C@H]1C[C@H](F)[C@@H](Br)[C@H](NO)[C@]2(C#N)[C@@H](CC[C@@H]2C(N)(F)F)N1:

{"conformer": "1", "shape": "C1-C2-O3-C4 -80°; C2-O3-C4-C5 170°; C8-C10-N11-O12 63°; C10-N11-O12-H37 124°; C18-C19-C20-N21 161°", "energy_above_the_lowest_ev": 0.000}
{"conformer": "2", "shape": "C1-C2-O3-C4 -84°; C2-O3-C4-C5 150°; C8-C10-N11-O12 77°; C10-N11-O12-H37 111°; C18-C19-C20-N21 -74°; hydrogen bond N21-H···N24 2.07 Å", "energy_above_the_lowest_ev": 0.095}
{"conformer": "3", "shape": "C1-C2-O3-C4 -178°; C2-O3-C4-C5 84°; C8-C10-N11-O12 67°; C10-N11-O12-H37 110°; C18-C19-C20-N21 155°", "energy_above_the_lowest_ev": 0.116}
{"conformer": "4", "shape": "C1-C2-O3-C4 -179°; C2-O3-C4-C5 162°; C8-C10-N11-O12 77°; C10-N11-O12-H37 91°; C18-C19-C20-N21 172°; hydrogen bond O12-H···N21 2.22 Å", "energy_above_the_lowest_ev": 0.117}
{"conformer": "5", "shape": "C1-C2-O3-C4 -179°; C2-O3-C4-C5 170°; C8-C10-N11-O12 68°; C10-N11-O12-H37 152°; C18-C19-C20-N21 -79°", "energy_above_the_lowest_ev": 0.158}